Enthalpies of isomers (computed, gas phase, 298.15 K)

**C16H27FN2O (±0.3 kcal/mol)**

isomer: enthalpy above the lowest of these (kcal/mol)
- CC(C)(C)N1[C@](F)(C#N)C[C@]1(C)[C@@H](O)C1CCCCC1: 0.0
- CC(C)(C)N1[C@](F)(C#N)C[C@@]1(C)[C@H](O)C1CCCCC1: 2.0
- CC(C)(C)N1[C@](F)(C#N)C[C@]1(C)[C@H](O)C1CCCCC1: 2.2
- CC(C)(C)N1[C@](F)(C#N)C[C@@]1(C)[C@@H](O)C1CCCCC1: 3.3

**C6H8O2 (±0.4 kcal/mol)**

- O=C(O)[C@H]1C=CCC1: 0.0
- C#CCOC(=O)CC: 39.3
- C=CCO/C=C/C=O: 43.4

**C15H22O (±0.3 kcal/mol)**

- CO[C@H]1CC[C@@H](C)[C@H](Cc2ccccc2)C1: 0.0
- CO[C@H]1CC[C@H](C)[C@@H](Cc2ccccc2)C1: 0.3
- CO[C@H]1CC[C@H](C)[C@H](Cc2ccccc2)C1: 1.4
- CO[C@H]1CC[C@@H](C)[C@@H](Cc2ccccc2)C1: 1.7

**C12H14N4S2 (±0.8 kcal/mol)**

- CCN(N)c1ccnc(Sc2ccccc2S)n1: 0.0
- c1nncc2cc(SC[C@H]3CNCSC3)ncc12: 11.7

**C14H19N (±0.2 kcal/mol)**

- c1cc2c(cn1)C[C@H]1CCCC[C@@H]1CC2: 0.0
- c1cc2c(cn1)C[C@H]1CCCC[C@H]1CC2: 1.5

**C10H9ClO (±0.2 kcal/mol)**

- CC(=O)/C=C/c1cccc(Cl)c1: 0.0
- CC(=O)/C=C\c1cccc(Cl)c1: 4.9

**C14H22N4O2S (±0.3 kcal/mol)**

- CCN1[C@H](OCC#N)CCS[C@@]1(C)N(C)CC#C/C=N/O: 0.0
- CCN1[C@H](OCC#N)CCS[C@@]1(C)N(C)CC#C/C=N\O: 2.7
- CCN1[C@H](OCC#N)CCS[C@]1(C)N(C)CC#C/C=N\O: 3.4
- CCN1[C@H](OCC#N)CCS[C@]1(C)N(C)CC#C/C=N/O: 6.4

**C10H12 (±0.5 kcal/mol)**

- C=C(C)c1cccc(C)c1: 0.0
- benzylcyclopropane, c1ccc(CC2CC2)cc1: 12.6
- C#C/C=C/C=C/C=C/CC: 61.7
- C#C[C@H]1CC[C@H](C#CC)C1: 68.7